One bond to hydrogen stretched or pressed: computed positions (Å) and forces (eV/Å, ±0.009); atoms in the order of the SMILES, hydrogens last

molecule                  bond    relaxed length (Å)  length (Å)  force on H, away from its neighbour (eV/Å)  energy above the relaxed shape (eV)
C=C(C)COC(=O)CCF          C9–H20  1.089               1.307       -3.943                                      0.531
COC/C(=N/CS)OC            C9–H20  1.089               0.958       6.375                                       0.366
O=C[C@@H]1C[C@H]1/C=C/Br  C4–H11  1.079               1.295       -4.178                                      0.554
CS[C@@H](O)[C@@H](O)CO    C1–H10  1.086               1.303       -4.013                                      0.535
C[C@@H](CCS(C)(=O)=O)OO   C1–H12  1.089               1.416       -4.540                                      1.003
C#C[C@@H](O)[C@H](O)CCCO  C9–H21  1.096               1.316       -3.676                                      0.499

C=C(C)COC(=O)CCF:

Positions:
C1 0.690 -2.451 2.265
C2 0.543 -1.947 1.040
C3 -0.026 -2.725 -0.107
C4 0.993 -0.555 0.740
O5 -0.148 0.181 0.246
C6 0.128 1.421 -0.179
O7 1.230 1.907 -0.170
C8 -1.118 2.140 -0.634
C9 -0.839 3.020 -1.825
F10 -0.568 2.221 -2.927
H11 1.103 -1.858 3.069
H12 0.409 -3.470 2.490
H13 0.702 -2.801 -0.915
H14 -0.905 -2.224 -0.512
H15 -0.307 -3.730 0.203
H16 1.762 -0.542 -0.033
H17 1.383 -0.054 1.624
H18 -1.906 1.425 -0.854
H19 -1.451 2.764 0.197
H20 -1.879 3.756 -2.117
H21 0.030 3.649 -1.649

Forces:
C1 0.000 -0.005 0.012
C2 -0.007 -0.012 -0.007
C3 -0.020 -0.003 0.027
C4 -0.011 0.000 -0.018
O5 0.011 0.010 0.001
C6 0.016 0.005 -0.028
O7 0.003 0.005 -0.002
C8 -0.182 0.071 -0.072
C9 -2.711 1.768 -0.945
F10 -0.125 0.211 0.211
H11 -0.001 0.003 0.001
H12 -0.001 0.000 -0.003
H13 0.009 0.001 -0.019
H14 0.008 -0.005 0.003
H15 0.004 0.013 -0.005
H16 0.005 0.006 0.000
H17 0.006 0.004 0.007
H18 0.001 -0.005 0.003
H19 -0.003 0.005 0.001
H20 3.146 -2.194 0.916
H21 -0.148 0.122 -0.084

COC/C(=N/CS)OC:

Positions:
C1 -1.276 2.093 0.244
O2 -1.764 0.836 0.683
C3 -0.779 0.097 1.375
C4 0.351 -0.326 0.470
N5 1.511 0.157 0.654
C6 2.554 -0.253 -0.262
S7 2.500 0.625 -1.854
O8 0.087 -1.150 -0.573
C9 -1.163 -1.846 -0.602
H10 -2.115 2.609 -0.212
H11 -0.471 1.983 -0.486
H12 -0.902 2.677 1.088
H13 -0.334 0.683 2.180
H14 -1.288 -0.767 1.800
H15 2.537 -1.324 -0.457
H16 3.515 0.018 0.165
H17 1.428 -0.019 -2.326
H18 -1.173 -2.383 -1.545
H19 -1.996 -1.150 -0.557
H20 -1.214 -2.475 0.119

Forces:
C1 0.021 0.004 -0.015
O2 0.011 -0.024 0.011
C3 -0.029 0.008 -0.008
C4 0.035 -0.006 -0.020
N5 -0.020 0.000 0.013
C6 -0.012 0.008 -0.009
S7 -0.001 -0.001 0.006
O8 0.093 0.077 -0.011
C9 0.210 3.958 -4.634
H10 -0.006 0.003 -0.006
H11 -0.015 0.000 0.015
H12 0.000 0.004 0.002
H13 0.004 -0.004 -0.002
H14 0.008 0.004 0.005
H15 -0.004 -0.012 -0.003
H16 0.009 -0.001 0.003
H17 0.002 0.002 0.000
H18 -0.016 0.085 -0.067
H19 -0.005 0.055 -0.102
H20 -0.286 -4.159 4.823

O=C[C@@H]1C[C@H]1/C=C/Br:

Positions:
O1 -2.437 -0.843 -1.374
C2 -2.111 0.277 -1.049
C3 -0.716 0.667 -0.758
C4 0.379 -0.097 -1.459
C5 0.129 -0.370 -0.017
C6 1.079 0.111 0.997
C7 1.278 -0.524 2.149
Br8 2.499 0.090 3.442
H9 -2.869 1.072 -0.944
H10 -0.543 1.705 -0.514
H11 1.446 0.566 -1.774
H12 0.046 -0.844 -2.164
H13 -0.402 -1.286 0.205
H14 1.632 1.017 0.778
H15 0.767 -1.430 2.433

Forces:
O1 0.020 0.015 0.007
C2 -0.043 0.001 -0.020
C3 0.081 0.066 -0.038
C4 3.104 1.982 -0.842
C5 0.136 0.087 -0.043
C6 0.004 0.015 0.042
C7 0.000 0.008 -0.002
Br8 -0.003 -0.003 -0.007
H9 0.015 -0.012 -0.006
H10 -0.009 -0.010 0.012
H11 -3.436 -2.158 0.998
H12 0.137 0.065 -0.083
H13 0.006 -0.030 -0.015
H14 -0.010 -0.015 -0.011
H15 -0.002 -0.011 0.005

CS[C@@H](O)[C@@H](O)CO:

Positions:
C1 0.696 2.214 1.564
S2 1.033 0.627 0.784
C3 -0.430 0.571 -0.306
O4 -0.392 1.585 -1.271
C5 -0.574 -0.791 -0.985
O6 0.454 -0.959 -1.940
C7 -0.627 -1.985 -0.041
O8 0.667 -2.377 0.385
H9 -0.206 2.164 2.169
H10 0.578 3.132 0.647
H11 1.545 2.444 2.203
H12 -1.304 0.767 0.316
H13 0.249 1.294 -1.932
H14 -1.513 -0.741 -1.540
H15 1.164 -1.431 -1.489
H16 -1.031 -2.838 -0.582
H17 -1.282 -1.770 0.806
H18 0.954 -1.753 1.061

Forces:
C1 -0.259 2.386 -2.575
S2 -0.038 0.173 -0.002
C3 -0.060 0.010 -0.002
O4 0.023 -0.021 -0.020
C5 0.036 -0.001 0.008
O6 0.010 0.004 -0.016
C7 -0.031 0.003 -0.001
O8 0.007 -0.017 -0.009
H9 -0.043 0.124 -0.143
H10 0.337 -2.793 2.863
H11 0.017 0.131 -0.115
H12 0.013 -0.004 0.000
H13 -0.004 -0.001 0.000
H14 -0.015 -0.003 -0.007
H15 -0.008 0.002 0.000
H16 0.000 -0.004 0.000
H17 0.004 0.000 0.003
H18 0.010 0.012 0.016

C[C@@H](CCS(C)(=O)=O)OO:

Positions:
C1 -0.388 -1.587 1.626
C2 0.422 -1.524 0.347
C3 -0.388 -1.134 -0.883
C4 -1.156 0.180 -0.816
S5 -0.202 1.682 -1.025
C6 0.196 2.257 0.594
O7 -1.080 2.647 -1.619
O8 1.029 1.351 -1.702
O9 1.463 -0.594 0.623
O10 2.437 -0.691 -0.440
H11 0.232 -1.952 2.442
H12 -1.487 -2.464 1.462
H13 -0.768 -0.606 1.905
H14 0.883 -2.496 0.152
H15 -1.117 -1.927 -1.063
H16 0.271 -1.114 -1.751
H17 -1.851 0.249 -1.653
H18 -1.739 0.302 0.097
H19 0.758 3.175 0.435
H20 0.801 1.513 1.103
H21 -0.729 2.472 1.121
H22 2.159 0.060 -0.994

Forces:
C1 -2.775 -2.282 -0.413
C2 -0.250 -0.277 -0.187
C3 0.004 -0.014 -0.051
C4 -0.016 0.010 0.017
S5 -0.040 0.018 -0.037
C6 0.015 0.008 0.010
O7 0.020 -0.018 0.015
O8 0.025 -0.004 0.000
O9 -0.025 0.063 0.105
O10 -0.009 -0.026 0.016
H11 -0.219 -0.201 -0.015
H12 3.517 2.822 0.529
H13 -0.252 -0.135 -0.029
H14 -0.006 0.020 0.004
H15 0.025 0.018 0.019
H16 0.000 0.006 0.015
H17 0.009 -0.001 0.009
H18 0.001 -0.007 -0.007
H19 -0.011 -0.014 0.005
H20 -0.001 0.008 -0.005
H21 -0.005 0.002 0.002
H22 -0.009 0.005 -0.005

C#C[C@@H](O)[C@H](O)CCCO:

Positions:
C1 -2.032 -1.353 2.725
C2 -0.972 -0.910 2.361
C3 0.330 -0.441 1.892
O4 1.379 -1.309 2.323
C5 0.376 -0.310 0.367
O6 1.721 -0.020 0.009
C7 -0.523 0.803 -0.135
C8 -0.840 0.786 -1.630
C9 0.324 1.068 -2.569
O10 1.226 -0.013 -2.704
H11 -2.968 -1.731 3.055
H12 0.556 0.534 2.327
H13 1.031 -2.203 2.350
H14 0.072 -1.269 -0.069
H15 2.274 -0.610 0.534
H16 -0.058 1.754 0.139
H17 -1.466 0.735 0.413
H18 -1.605 1.545 -1.814
H19 -1.278 -0.177 -1.904
H20 -0.066 1.257 -3.569
H21 0.953 2.156 -2.179
H22 1.672 -0.110 -1.855

Forces:
C1 0.008 0.004 -0.013
C2 -0.011 -0.014 0.006
C3 0.001 0.018 0.023
O4 0.013 0.029 0.001
C5 0.020 0.012 -0.003
O6 -0.019 0.000 -0.039
C7 -0.051 -0.002 0.018
C8 0.150 0.225 0.113
C9 1.691 2.288 0.906
O10 -0.181 0.390 0.029
H11 -0.007 0.000 0.004
H12 0.002 -0.012 -0.008
H13 -0.010 -0.029 -0.004
H14 -0.004 -0.012 0.003
H15 0.016 -0.012 0.020
H16 -0.003 -0.006 -0.027
H17 0.014 -0.009 -0.008
H18 0.024 0.001 -0.003
H19 0.042 -0.018 -0.032
H20 0.127 0.162 0.056
H21 -1.820 -3.001 -1.097
H22 -0.002 -0.013 0.058